Calculated electron affinities of radicals (isolated molecules, 298.15 K, ±0.5 kcal/mol):

radical: anion | electron affinity (kcal/mol)
CSc1nc([O])co1: CSc1nc([O-])co1 | 47.4